**Calculated vibrations (isolated molecules, harmonic)**

**CSC[C@@](C)([C@@H]1CCC[C@@](C)(C=O)NC[C@@H]1B(O)O)C(C)(C)C, C17H34BNO3S**

Frequencies (harmonic, cm-1): 35, 46, 56, 71, 78, 92, 102, 114, 126, 132, 152, 171, 181, 198, 208, 210, 219, 232, 237, 250, 254, 263, 279, 300, 303, 312, 319, 327, 353, 358, 365, 380, 394, 404, 433, 438, 456, 468, 480, 504, 523, 528, 545, 584, 628, 666, 669, 703, 719, 734, 745, 774, 797, 810, 844, 855, 865, 875, 897, 912, 924, 935, 946, 951, 958, 966, 975, 979, 990, 992, 1005, 1027, 1038, 1045, 1051, 1059, 1080, 1107, 1116, 1121, 1129, 1131, 1156, 1164, 1187, 1214, 1229, 1246, 1250, 1256, 1266, 1275, 1279, 1305, 1324, 1326, 1333, 1334, 1356, 1364, 1391, 1394, 1399, 1401, 1404, 1406, 1411, 1413, 1416, 1420, 1436, 1443, 1473, 1474, 1479, 1482, 1488, 1491, 1492, 1495, 1496, 1502, 1507, 1510, 1514, 1518, 1524, 1525, 1539, 1551, 1779, 2862, 3018, 3027, 3030, 3031, 3033, 3036, 3037, 3042, 3049, 3053, 3054, 3064, 3066, 3078, 3096, 3098, 3102, 3104, 3104, 3111, 3117, 3118, 3124, 3132, 3136, 3138, 3140, 3142, 3146, 3157, 3482, 3639, 3833
Zero-point energy: 318.1 kcal/mol
Entropy at 298.15 K (vibrations below 60 cm^-1 counted as 60): 704.2 J/(mol K)
Rotational constants (GHz): 0.335, 0.187, 0.152

**CSC[C@@](C)([C@@H]1CCC[C@@](C)(C=O)NC[C@H]1B(O)O)C(C)(C)C, C17H34BNO3S**

Frequencies (harmonic, cm-1): 30, 42, 48, 58, 78, 84, 88, 105, 109, 119, 141, 155, 180, 185, 198, 226, 228, 238, 242, 257, 263, 281, 294, 300, 314, 316, 329, 347, 352, 356, 370, 382, 394, 415, 416, 421, 433, 454, 477, 488, 515, 520, 547, 562, 591, 632, 642, 701, 723, 727, 745, 764, 790, 824, 837, 855, 871, 884, 888, 908, 915, 935, 946, 951, 958, 960, 974, 979, 991, 993, 1016, 1026, 1031, 1043, 1051, 1058, 1076, 1081, 1103, 1108, 1121, 1128, 1154, 1167, 1188, 1198, 1231, 1241, 1247, 1255, 1263, 1273, 1285, 1293, 1302, 1313, 1330, 1333, 1357, 1359, 1379, 1385, 1389, 1393, 1396, 1402, 1405, 1406, 1414, 1418, 1434, 1444, 1475, 1476, 1482, 1484, 1489, 1491, 1492, 1495, 1496, 1500, 1504, 1510, 1515, 1518, 1523, 1527, 1532, 1538, 1788, 2888, 3019, 3025, 3027, 3032, 3033, 3035, 3036, 3039, 3040, 3043, 3054, 3056, 3063, 3072, 3090, 3090, 3098, 3102, 3102, 3108, 3114, 3116, 3119, 3120, 3123, 3126, 3134, 3141, 3143, 3145, 3501, 3793, 3846
Zero-point energy: 317.6 kcal/mol
Entropy at 298.15 K (vibrations below 60 cm^-1 counted as 60): 711.9 J/(mol K)
Rotational constants (GHz): 0.312, 0.163, 0.161

**CSC[C@@](C)([C@@H]1CCC[C@](C)(C=O)NC[C@@H]1B(O)O)C(C)(C)C, C17H34BNO3S**

Frequencies (harmonic, cm-1): 27, 30, 34, 48, 67, 86, 94, 108, 119, 141, 150, 182, 191, 200, 208, 224, 236, 242, 246, 260, 268, 280, 285, 292, 314, 322, 329, 337, 339, 368, 379, 394, 403, 409, 419, 421, 440, 445, 466, 490, 506, 528, 567, 596, 602, 659, 668, 709, 730, 745, 753, 782, 813, 837, 846, 858, 862, 879, 886, 931, 936, 944, 948, 955, 960, 962, 977, 979, 988, 1001, 1002, 1026, 1036, 1040, 1051, 1062, 1083, 1112, 1122, 1133, 1144, 1147, 1160, 1164, 1180, 1203, 1226, 1245, 1255, 1258, 1266, 1281, 1283, 1303, 1309, 1323, 1328, 1332, 1349, 1358, 1384, 1390, 1394, 1399, 1404, 1407, 1409, 1414, 1417, 1418, 1436, 1448, 1473, 1475, 1477, 1484, 1489, 1490, 1491, 1492, 1496, 1498, 1506, 1509, 1512, 1518, 1522, 1524, 1530, 1536, 1780, 2920, 3010, 3022, 3029, 3030, 3033, 3034, 3034, 3035, 3041, 3046, 3053, 3066, 3074, 3077, 3078, 3088, 3094, 3099, 3101, 3108, 3109, 3112, 3118, 3124, 3129, 3134, 3137, 3141, 3146, 3158, 3499, 3555, 3842
Zero-point energy: 318.1 kcal/mol
Entropy at 298.15 K (vibrations below 60 cm^-1 counted as 60): 705.1 J/(mol K)
Rotational constants (GHz): 0.373, 0.157, 0.136

**CSC[C@@](C)(CB(O)O)NS(=O)(=O)Cc1ccc(C)c(C)c1, C14H24BNO4S2**

Frequencies (harmonic, cm-1): 16, 23, 36, 48, 75, 78, 88, 95, 114, 119, 134, 148, 168, 170, 184, 186, 219, 223, 242, 246, 260, 280, 294, 300, 320, 337, 351, 376, 396, 437, 442, 449, 467, 476, 503, 515, 553, 567, 595, 635, 662, 667, 719, 729, 750, 756, 760, 762, 781, 822, 837, 844, 860, 872, 903, 911, 917, 961, 968, 974, 989, 1006, 1006, 1019, 1021, 1038, 1048, 1060, 1072, 1115, 1150, 1152, 1160, 1171, 1179, 1181, 1217, 1236, 1268, 1277, 1288, 1297, 1309, 1322, 1326, 1353, 1366, 1396, 1413, 1418, 1424, 1440, 1449, 1459, 1463, 1469, 1480, 1484, 1485, 1498, 1500, 1501, 1501, 1507, 1512, 1544, 1627, 1666, 3034, 3035, 3040, 3048, 3050, 3052, 3071, 3093, 3096, 3106, 3109, 3117, 3127, 3130, 3141, 3142, 3143, 3157, 3160, 3174, 3195, 3474, 3737, 3846
Zero-point energy: 238.4 kcal/mol
Entropy at 298.15 K (vibrations below 60 cm^-1 counted as 60): 690.7 J/(mol K)
Rotational constants (GHz): 0.401, 0.140, 0.112

**CSC[C@@](C)(COC(F)(F)F)S[C@@]1(S)c2nsc([N+](=O)[O-])c2[C@H]1O, C11H13F3N2O4S4**

Frequencies (harmonic, cm-1): 12, 22, 27, 37, 54, 57, 65, 87, 97, 104, 114, 122, 146, 164, 172, 180, 189, 200, 202, 220, 229, 238, 249, 264, 283, 308, 332, 357, 368, 399, 410, 439, 442, 448, 466, 485, 509, 544, 588, 617, 624, 630, 648, 702, 711, 737, 753, 771, 797, 801, 815, 852, 858, 901, 903, 916, 949, 963, 968, 979, 993, 1010, 1088, 1100, 1115, 1133, 1181, 1182, 1192, 1202, 1204, 1245, 1272, 1292, 1310, 1314, 1331, 1360, 1380, 1388, 1409, 1432, 1441, 1475, 1484, 1489, 1494, 1499, 1505, 1515, 1588, 1612, 2699, 3028, 3039, 3040, 3044, 3092, 3113, 3120, 3121, 3126, 3146, 3146, 3775
Zero-point energy: 156.2 kcal/mol
Entropy at 298.15 K (vibrations below 60 cm^-1 counted as 60): 722.7 J/(mol K)
Rotational constants (GHz): 0.326, 0.112, 0.102

**CSC[C@@H](C)[C@@H]1CCO[C@@](F)(N(C)/C=N/O)CCO1, C12H23FN2O3S**

Frequencies (harmonic, cm-1): 5, 32, 38, 53, 75, 89, 116, 131, 151, 169, 189, 192, 198, 201, 206, 229, 247, 257, 289, 294, 304, 334, 346, 362, 376, 410, 417, 439, 460, 468, 500, 525, 554, 586, 601, 675, 690, 751, 775, 783, 852, 860, 890, 926, 941, 955, 965, 973, 978, 980, 990, 1005, 1024, 1064, 1076, 1088, 1097, 1118, 1131, 1147, 1158, 1160, 1187, 1212, 1226, 1253, 1254, 1286, 1290, 1302, 1314, 1326, 1343, 1344, 1359, 1364, 1373, 1387, 1400, 1406, 1416, 1418, 1427, 1454, 1459, 1474, 1477, 1478, 1479, 1495, 1495, 1502, 1509, 1511, 1530, 1534, 1693, 3010, 3036, 3039, 3041, 3042, 3044, 3048, 3054, 3078, 3084, 3096, 3096, 3108, 3113, 3117, 3127, 3128, 3130, 3140, 3154, 3171, 3214, 3856
Zero-point energy: 224.2 kcal/mol
Entropy at 298.15 K (vibrations below 60 cm^-1 counted as 60): 626.6 J/(mol K)
Rotational constants (GHz): 0.439, 0.235, 0.191